## Computed conformers (isolated molecules, atoms numbered as in the SMILES, hydrogens last, from a machine-learned potential, ±0.4 kJ/mol)

### CS[C@@H](C=O)/C=C/S

conformer: shape | relative energy (kJ/mol)
1: C1-S2-C3-C4 -70°; S2-C3-C4-O5 100°; S2-C3-C6-C7 -107°; C6-C7-S8-H16 0° | 0.00
2: C1-S2-C3-C4 67°; S2-C3-C4-O5 -101°; S2-C3-C6-C7 120°; C6-C7-S8-H16 1° | 0.69
3: C1-S2-C3-C4 -70°; S2-C3-C4-O5 100°; S2-C3-C6-C7 -107°; C6-C7-S8-H16 176° | 0.74
4: C1-S2-C3-C4 66°; S2-C3-C4-O5 -101°; S2-C3-C6-C7 117°; C6-C7-S8-H16 -167° | 1.78
5: C1-S2-C3-C4 -71°; S2-C3-C4-O5 102°; S2-C3-C6-C7 98°; C6-C7-S8-H16 174° | 2.39

### CS[C@@H](C=O)/C=C\S

1: C1-S2-C3-C4 -75°; S2-C3-C4-O5 105°; S2-C3-C6-C7 74°; C6-C7-S8-H16 -25° | 0.00
2: C1-S2-C3-C4 -71°; S2-C3-C4-O5 105°; S2-C3-C6-C7 78°; C6-C7-S8-H16 157° | 1.40
3: C1-S2-C3-C4 69°; S2-C3-C4-O5 -98°; S2-C3-C6-C7 81°; C6-C7-S8-H16 -25° | 3.81
4: C1-S2-C3-C4 165°; S2-C3-C4-O5 117°; S2-C3-C6-C7 107°; C6-C7-S8-H16 155° | 10.17

### O=S(=O)(CS)NCO

1: O1-S2-C4-S5 -177°; S2-C4-S5-H11 -65°; O1-S2-N6-C7 -141°; S2-N6-C7-O8 71°; N6-C7-O8-H15 -69°; hydrogen bond O8-H···O3 2.28 Å | 0.00
2: O1-S2-C4-S5 173°; S2-C4-S5-H11 61°; O1-S2-N6-C7 -27°; S2-N6-C7-O8 -56°; N6-C7-O8-H15 88° | 4.52
3: O1-S2-C4-S5 62°; S2-C4-S5-H11 -63°; O1-S2-N6-C7 13°; S2-N6-C7-O8 -71°; N6-C7-O8-H15 67°; hydrogen bond O8-H···O1 2.21 Å | 6.25
4: O1-S2-C4-S5 71°; S2-C4-S5-H11 63°; O1-S2-N6-C7 -172°; S2-N6-C7-O8 -78°; N6-C7-O8-H15 179° | 17.30

### O=C(Nc1ccc2ccc3ccccc3c2c1)Nc1ncncn1

1: O1-C2-N3-C4 0°; C2-N3-C4-C5 176°; O1-C2-N18-C19 180°; C2-N18-C19-N20 0°; hydrogen bond N3-H···N20 1.90 Å | 0.00
2: O1-C2-N3-C4 0°; C2-N3-C4-C5 0°; O1-C2-N18-C19 180°; C2-N18-C19-N20 0°; hydrogen bond N3-H···N20 1.90 Å | 3.03

### C#CC[C@@H](NN(C)C)C(=O)O

1: C2-C3-C4-N5 63°; C3-C4-N5-N6 -170°; C4-N5-N6-C7 81°; C3-C4-C9-O10 20°; C4-C9-O11-H23 4° | 0.00
2: C2-C3-C4-N5 -66°; C3-C4-N5-N6 -80°; C4-N5-N6-C7 -89°; C3-C4-C9-O10 -139°; C4-C9-O11-H23 178° | 15.14
3: C2-C3-C4-N5 -53°; C3-C4-N5-N6 -72°; C4-N5-N6-C7 137°; C3-C4-C9-O10 34°; C4-C9-O11-H23 5° | 15.45
4: C2-C3-C4-N5 177°; C3-C4-N5-N6 178°; C4-N5-N6-C7 -126°; C3-C4-C9-O10 -74°; C4-C9-O11-H23 -178° | 17.02
5: C2-C3-C4-N5 62°; C3-C4-N5-N6 66°; C4-N5-N6-C7 120°; C3-C4-C9-O10 -161°; C4-C9-O11-H23 177° | 19.97

### CNC(=O)NCOC

1: C1-N2-C3-O4 7°; N2-C3-N5-C6 -19°; C3-N5-C6-O7 75°; N5-C6-O7-C8 67°; hydrogen bond N2-H···O7 2.20 Å | 0.00
2: C1-N2-C3-O4 11°; N2-C3-N5-C6 -169°; C3-N5-C6-O7 94°; N5-C6-O7-C8 -71° | 2.67
3: C1-N2-C3-O4 10°; N2-C3-N5-C6 175°; C3-N5-C6-O7 -100°; N5-C6-O7-C8 70° | 4.80
4: C1-N2-C3-O4 -166°; N2-C3-N5-C6 169°; C3-N5-C6-O7 -96°; N5-C6-O7-C8 70° | 6.66
5: C1-N2-C3-O4 -6°; N2-C3-N5-C6 4°; C3-N5-C6-O7 -69°; N5-C6-O7-C8 178°; hydrogen bond N2-H···O7 2.21 Å | 6.99